Relaxed molecules, computed positions (Å). Atoms in the order of the SMILES, hydrogens last

18
C8H8OS
S 3.466 1.643 -0.859
C 2.216 0.389 -1.219
C 1.723 -0.464 -0.078
C 0.440 -0.081 -0.232
C -0.801 -0.402 0.409
C -2.076 0.039 0.207
C -2.893 -0.642 1.161
C -2.056 -1.442 1.866
O -0.778 -1.313 1.425
C 0.733 0.856 -1.387
H 2.874 2.110 0.248
H 2.606 -0.158 -2.076
H 2.233 -1.127 0.603
H -2.382 0.761 -0.529
H -3.955 -0.550 1.303
H -2.204 -2.131 2.676
H 0.267 0.601 -2.339
H 0.587 1.913 -1.176

Bonds of each atom but hydrogen, with their lengths:
S1: C2 1.807, H11 1.339
C2: S1 1.807, C3 1.507, C10 1.564, H12 1.089
C3: C2 1.507, C4 1.348, H13 1.079
C4: C3 1.348, C5 1.433, C10 1.516
C5: C4 1.433, C6 1.364, O9 1.365
C6: C5 1.364, C7 1.429, H14 1.075
C7: C6 1.429, C8 1.356, H15 1.075
C8: C7 1.356, O9 1.358, H16 1.074
O9: C5 1.365, C8 1.358
C10: C2 1.564, C4 1.516, H17 1.090, H18 1.088

Double bond: C3=C4
Aromatic bonds: C5:C6, C5:O9, C6:C7, C7:C8, C8:O9

SMILES: S[C@H]1C=C(c2ccco2)C1

21
C7H10ClNO2
N -1.668 -3.460 -3.069
C -1.602 -2.407 -2.596
C -1.486 -1.082 -1.990
C -0.119 -0.884 -1.350
C 0.008 0.477 -0.717
O -0.876 1.304 -0.784
C 1.292 0.763 0.038
C 1.082 0.617 1.543
O 0.542 -0.676 1.750
C 0.169 1.693 2.096
Cl -0.016 1.456 3.860
H -2.270 -0.965 -1.244
H -1.663 -0.326 -2.753
H 0.680 -0.999 -2.086
H 0.070 -1.626 -0.572
H 1.608 1.780 -0.190
H 2.074 0.069 -0.267
H 2.054 0.704 2.038
H 0.345 -0.763 2.688
H -0.821 1.645 1.656
H 0.594 2.682 1.949

Bonds of each atom but hydrogen, with their lengths:
N1: C2 1.156
C2: N1 1.156, C3 1.462
C3: C2 1.462, C4 1.522, H12 1.089, H13 1.089
C4: C3 1.522, C5 1.506, H14 1.092, H15 1.092
C5: C4 1.506, O6 1.212, C7 1.517
O6: C5 1.212
C7: C5 1.517, C8 1.527, H16 1.089, H17 1.089
C8: C7 1.527, O9 1.416, C10 1.516, H18 1.094
O9: C8 1.416, H19 0.962
C10: C8 1.516, Cl11 1.789, H20 1.084, H21 1.086
Cl11: C10 1.789

Double bond: C5=O6
Triple bond: N1#C2

C8 [C@H]: H18, O9, C10 anticlockwise seen from C7

SMILES: N#CCCC(=O)C[C@H](O)CCl

16
C3H7NO4S
C 1.230 -1.150 -0.053
C -0.098 -0.582 -0.479
O 0.161 0.548 -1.313
N -0.888 0.864 -2.233
O -1.825 0.116 -2.287
O -0.655 1.864 -2.844
S -1.171 -0.066 0.928
C -0.013 1.057 1.714
O -1.269 -1.269 1.787
H 1.691 -1.674 -0.887
H 1.060 -1.853 0.762
H 1.905 -0.366 0.281
H -0.703 -1.315 -1.008
H -0.553 1.521 2.534
H 0.300 1.815 0.997
H 0.831 0.491 2.099

Bonds of each atom but hydrogen, with their lengths:
C1: C2 1.506, H10 1.087, H11 1.090, H12 1.087
C2: C1 1.506, O3 1.428, S7 1.843, H13 1.088
O3: C2 1.428, N4 1.431
N4: O3 1.431, O5 1.200, O6 1.195
O5: N4 1.200
O6: N4 1.195
S7: C2 1.843, C8 1.794, O9 1.481
C8: S7 1.794, H14 1.086, H15 1.089, H16 1.087
O9: S7 1.481

Double bonds: N4=O5, S7=O9

C2 [C@H]: H13, O3, S7 anticlockwise seen from C1

SMILES: C[C@H](O[N+](=O)[O-])[S@](C)=O

11
C3H5BrClF
F 1.777 0.987 0.164
C 1.057 0.275 -0.787
C -0.402 0.262 -0.397
C -0.629 -0.384 0.952
Cl -0.192 -2.102 0.928
Br -2.482 -0.177 1.486
H 1.472 -0.731 -0.831
H 1.193 0.770 -1.747
H -0.772 1.286 -0.347
H -0.979 -0.270 -1.155
H -0.043 0.082 1.734

Bonds of each atom but hydrogen, with their lengths:
F1: C2 1.389
C2: F1 1.389, C3 1.510, H7 1.089, H8 1.089
C3: C2 1.510, C4 1.513, H9 1.090, H10 1.091
C4: C3 1.513, Cl5 1.773, Br6 1.939, H11 1.083
Cl5: C4 1.773
Br6: C4 1.939

C4 [C@H]: H11, Cl5, Br6 anticlockwise seen from C3

SMILES: FCC[C@H](Cl)Br